## Conformers (calculated, gas phase, atoms numbered as in the SMILES, hydrogens last, ±0.1 kcal/mol)

### C=CCC[C@@](C)(N)C#N

| conformer | shape | relative energy (kcal/mol) |
| --- | --- | --- |
| 1 | C1-C2-C3-C4 116°; C2-C3-C4-C5 174°; C3-C4-C5-C6 61°; C4-C5-N7-H20 60° | 0.00 |
| 2 | C1-C2-C3-C4 127°; C2-C3-C4-C5 -56°; C3-C4-C5-C6 -165°; C4-C5-N7-H20 -173° | 0.42 |
| 3 | C1-C2-C3-C4 -118°; C2-C3-C4-C5 -170°; C3-C4-C5-C6 -57°; C4-C5-N7-H20 63° | 0.62 |
| 4 | C1-C2-C3-C4 -3°; C2-C3-C4-C5 -174°; C3-C4-C5-C6 -58°; C4-C5-N7-H20 63° | 0.90 |
| 5 | C1-C2-C3-C4 7°; C2-C3-C4-C5 86°; C3-C4-C5-C6 174°; C4-C5-N7-H20 175° | 1.38 |

### C=CCC[C@@](N)(C#N)OC(F)(F)F

| conformer | shape | relative energy (kcal/mol) |
| --- | --- | --- |
| 1 | C1-C2-C3-C4 -117°; C2-C3-C4-C5 -178°; C3-C4-C5-N6 -177°; C4-C5-N6-H21 -56°; C4-C5-O9-C10 -161° | 0.00 |
| 2 | C1-C2-C3-C4 -117°; C2-C3-C4-C5 -177°; C3-C4-C5-N6 -60°; C4-C5-N6-H21 -56°; C4-C5-O9-C10 -162° | 0.14 |
| 3 | C1-C2-C3-C4 118°; C2-C3-C4-C5 179°; C3-C4-C5-N6 -61°; C4-C5-N6-H21 -57°; C4-C5-O9-C10 -161° | 0.23 |
| 4 | C1-C2-C3-C4 117°; C2-C3-C4-C5 -179°; C3-C4-C5-N6 -60°; C4-C5-N6-H21 179°; C4-C5-O9-C10 -46° | 0.87 |
| 5 | C1-C2-C3-C4 122°; C2-C3-C4-C5 -68°; C3-C4-C5-N6 73°; C4-C5-N6-H21 -59°; C4-C5-O9-C10 -80° | 1.34 |

### C=CCC[C@@](N)(C#N)[S@](C)=O

| conformer | shape | relative energy (kcal/mol) |
| --- | --- | --- |
| 1 | C1-C2-C3-C4 118°; C2-C3-C4-C5 177°; C3-C4-C5-N6 -64°; C4-C5-N6-H19 -74°; C4-C5-S9-C10 -171°; hydrogen bond N6-H···O11 2.26 Å | 0.00 |
| 2 | C1-C2-C3-C4 123°; C2-C3-C4-C5 -65°; C3-C4-C5-N6 -53°; C4-C5-N6-H19 169°; C4-C5-S9-C10 -172°; hydrogen bond N6-H···O11 2.28 Å | 0.79 |
| 3 | C1-C2-C3-C4 114°; C2-C3-C4-C5 80°; C3-C4-C5-N6 -64°; C4-C5-N6-H19 171°; C4-C5-S9-C10 -171° | 1.57 |
| 4 | C1-C2-C3-C4 117°; C2-C3-C4-C5 177°; C3-C4-C5-N6 -63°; C4-C5-N6-H19 -170°; C4-C5-S9-C10 -82° | 1.71 |
| 5 | C1-C2-C3-C4 -116°; C2-C3-C4-C5 -178°; C3-C4-C5-N6 -61°; C4-C5-N6-H19 -169°; C4-C5-S9-C10 -82° | 1.75 |

### C=CCC[C@@](N)(C#N)c1cccs1

| conformer | shape | relative energy (kcal/mol) |
| --- | --- | --- |
| 1 | C1-C2-C3-C4 1°; C2-C3-C4-C5 -179°; C3-C4-C5-N6 179°; C4-C5-N6-H21 60°; C4-C5-C9-C10 -105° | 0.00 |
| 2 | C1-C2-C3-C4 115°; C2-C3-C4-C5 -180°; C3-C4-C5-N6 -62°; C4-C5-N6-H21 -178°; C4-C5-C9-C10 -98° | 0.46 |
| 3 | C1-C2-C3-C4 -129°; C2-C3-C4-C5 64°; C3-C4-C5-N6 167°; C4-C5-N6-H21 177°; C4-C5-C9-C10 -105° | 0.75 |
| 4 | C1-C2-C3-C4 -2°; C2-C3-C4-C5 -177°; C3-C4-C5-N6 -62°; C4-C5-N6-H21 -177°; C4-C5-C9-C10 -99° | 0.76 |
| 5 | C1-C2-C3-C4 117°; C2-C3-C4-C5 177°; C3-C4-C5-N6 178°; C4-C5-N6-H21 -180°; C4-C5-C9-C10 72° | 1.27 |

### C=CCC[C@@](N)(O)C#N

| conformer | shape | relative energy (kcal/mol) |
| --- | --- | --- |
| 1 | C1-C2-C3-C4 122°; C2-C3-C4-C5 -71°; C3-C4-C5-N6 72°; C4-C5-N6-H17 -52°; C4-C5-O7-H19 -80° | 0.00 |
| 2 | C1-C2-C3-C4 118°; C2-C3-C4-C5 176°; C3-C4-C5-N6 -177°; C4-C5-N6-H17 -48°; C4-C5-O7-H19 -78° | 0.53 |
| 3 | C1-C2-C3-C4 117°; C2-C3-C4-C5 179°; C3-C4-C5-N6 -179°; C4-C5-N6-H17 -77°; C4-C5-O7-H19 -167° | 0.55 |
| 4 | C1-C2-C3-C4 0°; C2-C3-C4-C5 -179°; C3-C4-C5-N6 -178°; C4-C5-N6-H17 43°; C4-C5-O7-H19 -166° | 0.75 |
| 5 | C1-C2-C3-C4 -126°; C2-C3-C4-C5 74°; C3-C4-C5-N6 -64°; C4-C5-N6-H17 -80°; C4-C5-O7-H19 -166° | 1.01 |

### CC#C[C@@](C)(N)C#N

| conformer | shape | relative energy (kcal/mol) |
| --- | --- | --- |
| 1 | C3-C4-N6-H15 56° | 0.00 |
| 2 | C3-C4-N6-H15 -59° | 0.54 |
| 3 | C3-C4-N6-H15 -174° | 2.12 |